Relaxed molecules, computed positions (Å). Atoms in the order of the SMILES, hydrogens last

**N#Cc1ccc(/C=C/C=C/C=C/B(O)O)cc1**

atom x y z
N1 5.721 1.752 -5.198
C2 4.792 1.512 -4.550
C3 3.643 1.215 -3.747
C4 2.398 1.027 -4.350
C5 1.293 0.741 -3.563
C6 1.398 0.632 -2.172
C7 0.199 0.321 -1.400
C8 0.139 0.086 -0.074
C9 -1.088 -0.228 0.612
C10 -1.160 -0.487 1.935
C11 -2.392 -0.816 2.614
C12 -2.488 -1.111 3.926
B13 -3.812 -1.484 4.654
O14 -3.735 -1.857 5.961
O15 -5.049 -1.463 4.070
C16 2.657 0.826 -1.584
C17 3.766 1.114 -2.358
H18 2.305 1.106 -5.422
H19 0.330 0.596 -4.032
H20 -0.722 0.265 -1.970
H21 1.039 0.118 0.530
H22 -1.996 -0.263 0.018
H23 -0.256 -0.458 2.535
H24 -3.280 -0.823 1.986
H25 -1.571 -1.103 4.507
H26 -4.599 -2.071 6.320
H27 -5.040 -1.172 3.159
H28 2.772 0.761 -0.513
H29 4.731 1.264 -1.897

Bonds of each atom but hydrogen, with their lengths:
N1: C2 1.158
C2: N1 1.158, C3 1.433
C3: C2 1.433, C4 1.396, C17 1.398
C4: C3 1.396, C5 1.386, H18 1.079
C5: C4 1.386, C6 1.399, H19 1.081
C6: C5 1.399, C7 1.460, C16 1.403
C7: C6 1.460, C8 1.348, H20 1.085
C8: C7 1.348, C9 1.440, H21 1.084
C9: C8 1.440, C10 1.350, H22 1.086
C10: C9 1.350, C11 1.445, H23 1.085
C11: C10 1.445, C12 1.348, H24 1.088
C12: C11 1.348, B13 1.556, H25 1.086
B13: C12 1.556, O14 1.361, O15 1.368
O14: B13 1.361, H26 0.960
O15: B13 1.368, H27 0.956
C16: C6 1.403, C17 1.383, H28 1.079
C17: C3 1.398, C16 1.383, H29 1.080

Double bonds: C7=C8, C9=C10, C11=C12
Triple bond: N1#C2
Aromatic bonds: C3:C4, C3:C17, C4:C5, C5:C6, C6:C16, C16:C17

C7=C8 E: C6 and C9 on opposite sides
C9=C10 E: C8 and C11 on opposite sides
C11=C12 E: C10 and B13 on opposite sides

**CN(C)[C@H]1C=C[C@@H](CN)C=C1**

atom x y z
C1 -0.669 -1.626 -1.192
N2 -1.542 -1.424 -0.050
C3 -2.921 -1.289 -0.478
C4 -1.112 -0.313 0.815
C5 0.155 -0.685 1.525
C6 1.238 0.090 1.572
C7 1.353 1.418 0.888
C8 2.570 1.441 -0.063
N9 2.540 0.478 -1.153
C10 0.099 1.779 0.156
C11 -0.991 1.013 0.112
H12 -0.708 -0.797 -1.916
H13 -0.964 -2.540 -1.705
H14 0.360 -1.736 -0.854
H15 -3.089 -0.445 -1.162
H16 -3.223 -2.198 -0.998
H17 -3.565 -1.163 0.391
H18 -1.905 -0.229 1.568
H19 0.144 -1.645 2.025
H20 2.109 -0.248 2.124
H21 1.548 2.187 1.647
H22 2.658 2.441 -0.492
H23 3.475 1.267 0.521
H24 2.494 -0.459 -0.774
H25 1.692 0.601 -1.693
H26 0.105 2.728 -0.373
H27 -1.855 1.357 -0.444

Bonds of each atom but hydrogen, with their lengths:
C1: N2 1.452, H12 1.101, H13 1.089, H14 1.089
N2: C1 1.452, C3 1.450, C4 1.472
C3: N2 1.450, H15 1.099, H16 1.090, H17 1.089
C4: N2 1.472, C5 1.499, C11 1.506, H18 1.097
C5: C4 1.499, C6 1.333, H19 1.082
C6: C5 1.333, C7 1.498, H20 1.085
C7: C6 1.498, C8 1.545, C10 1.496, H21 1.098
C8: C7 1.545, N9 1.455, H22 1.092, H23 1.091
N9: C8 1.455, H24 1.012, H25 1.013
C10: C7 1.496, C11 1.333, H26 1.086
C11: C4 1.506, C10 1.333, H27 1.083

Double bonds: C5=C6, C10=C11

C7 [C@@H]: H21, C8, C10 clockwise seen from C6

**CC(C)CC(=C=O)CCO**

atom x y z
C1 -2.094 0.189 0.977
C2 -1.369 0.160 -0.360
C3 -2.316 -0.230 -1.487
C4 -0.180 -0.805 -0.333
C5 0.853 -0.474 0.723
C6 1.101 -1.346 1.676
O7 1.312 -2.121 2.521
C8 1.582 0.849 0.716
C9 2.472 0.991 -0.511
O10 3.476 -0.003 -0.551
H11 -2.943 0.872 0.942
H12 -2.473 -0.803 1.226
H13 -1.435 0.507 1.784
H14 -0.987 1.164 -0.570
H15 -1.804 -0.251 -2.449
H16 -3.146 0.473 -1.559
H17 -2.735 -1.222 -1.307
H18 0.296 -0.806 -1.319
H19 -0.555 -1.819 -0.171
H20 2.201 0.941 1.610
H21 0.860 1.670 0.734
H22 2.987 1.949 -0.489
H23 1.861 0.962 -1.421
H24 3.045 -0.846 -0.383

Bonds of each atom but hydrogen, with their lengths:
C1: C2 1.521, H11 1.090, H12 1.091, H13 1.089
C2: C1 1.521, C3 1.523, C4 1.532, H14 1.095
C3: C2 1.523, H15 1.090, H16 1.090, H17 1.092
C4: C2 1.532, C5 1.514, H18 1.095, H19 1.093
C5: C4 1.514, C6 1.315, C8 1.511
C6: C5 1.315, O7 1.166
O7: C6 1.166
C8: C5 1.511, C9 1.522, H20 1.091, H21 1.093
C9: C8 1.522, O10 1.413, H22 1.088, H23 1.096
O10: C9 1.413, H24 0.962

Double bonds: C5=C6, C6=O7

**O=[N+]([O-])O[C@@H]1C[C@H](C(F)(F)F)CO1**

atom x y z
O1 0.461 0.049 3.571
N2 -0.475 0.547 3.006
O3 -1.540 0.883 3.430
O4 -0.335 0.824 1.618
C5 0.812 0.187 1.024
C6 0.889 0.766 -0.388
C7 0.301 -0.351 -1.267
C8 -0.773 0.137 -2.200
F9 -1.302 -0.879 -2.895
F10 -0.289 1.018 -3.083
F11 -1.775 0.737 -1.550
C12 -0.218 -1.373 -0.251
O13 0.608 -1.178 0.896
H14 1.678 0.349 1.654
H15 0.327 1.694 -0.458
H16 1.923 0.970 -0.649
H17 1.073 -0.798 -1.890
H18 -1.262 -1.180 -0.001
H19 -0.102 -2.404 -0.567

Bonds of each atom but hydrogen, with their lengths:
O1: N2 1.201
N2: O1 1.201, O3 1.195, O4 1.422
O3: N2 1.195
O4: N2 1.422, C5 1.440
C5: O4 1.440, C6 1.528, O13 1.386, H14 1.083
C6: C5 1.528, C7 1.538, H15 1.087, H16 1.086
C7: C6 1.538, C8 1.504, C12 1.532, H17 1.088
C8: C7 1.504, F9 1.340, F10 1.338, F11 1.337
F9: C8 1.340
F10: C8 1.338
F11: C8 1.337
C12: C7 1.532, O13 1.427, H18 1.091, H19 1.085
O13: C5 1.386, C12 1.427

Double bond: O1=N2

C7 [C@H]: H17, C8, C12 anticlockwise seen from C6

**C#CCOC(=N)Cc1ccc(OC)cc1**

atom x y z
C1 4.538 -0.148 -4.872
C2 3.501 -0.341 -4.291
C3 2.237 -0.597 -3.614
O4 2.251 0.107 -2.369
C5 1.144 -0.061 -1.617
N6 0.183 -0.784 -2.015
C7 1.283 0.715 -0.329
C8 0.093 0.600 0.577
C9 -0.983 1.484 0.462
C10 -2.093 1.371 1.279
C11 -2.154 0.359 2.239
O12 -3.278 0.335 3.002
C13 -3.356 -0.669 3.995
C14 -1.097 -0.538 2.364
C15 0.014 -0.406 1.531
H16 5.454 0.025 -5.380
H17 2.100 -1.662 -3.429
H18 1.394 -0.259 -4.215
H19 -0.554 -0.788 -1.315
H20 1.471 1.756 -0.594
H21 2.187 0.359 0.168
H22 -0.946 2.275 -0.276
H23 -2.924 2.058 1.198
H24 -4.303 -0.516 4.501
H25 -3.337 -1.666 3.551
H26 -2.540 -0.577 4.714
H27 -1.120 -1.329 3.097
H28 0.833 -1.106 1.637

Bonds of each atom but hydrogen, with their lengths:
C1: C2 1.204, H16 1.062
C2: C1 1.204, C3 1.457
C3: C2 1.457, O4 1.430, H17 1.090, H18 1.089
O4: C3 1.430, C5 1.349
C5: O4 1.349, N6 1.267, C7 1.510
N6: C5 1.267, H19 1.016
C7: C5 1.510, C8 1.500, H20 1.091, H21 1.091
C8: C7 1.500, C9 1.397, C15 1.389
C9: C8 1.397, C10 1.383, H22 1.082
C10: C9 1.383, C11 1.396, H23 1.081
C11: C10 1.396, O12 1.359, C14 1.392
O12: C11 1.359, C13 1.414
C13: O12 1.414, H24 1.085, H25 1.092, H26 1.091
C14: C11 1.392, C15 1.395, H27 1.079
C15: C8 1.389, C14 1.395, H28 1.083

Double bond: C5=N6
Triple bond: C1#C2
Aromatic bonds: C8:C9, C8:C15, C9:C10, C10:C11, C11:C14, C14:C15

**C=C[C@@H](N/C=C/C1CCC1)C(=O)O**

atom x y z
C1 -1.976 1.968 0.497
C2 -1.153 2.227 -0.515
C3 -0.834 1.228 -1.605
N4 -1.441 -0.058 -1.421
C5 -0.788 -1.023 -0.664
C6 0.199 -0.816 0.218
C7 0.806 -1.915 1.020
C8 0.849 -1.614 2.547
C9 2.301 -1.113 2.376
C10 2.361 -1.885 1.039
C11 -1.265 1.772 -2.953
O12 -1.974 1.194 -3.734
O13 -0.744 2.986 -3.190
H14 -2.166 2.712 1.255
H15 -2.465 1.008 0.580
H16 -0.655 3.183 -0.597
H17 0.262 1.135 -1.658
H18 -1.895 -0.395 -2.255
H19 -1.180 -2.021 -0.809
H20 0.564 0.191 0.398
H21 0.356 -2.868 0.740
H22 0.109 -0.914 2.928
H23 0.812 -2.532 3.131
H24 2.336 -0.036 2.219
H25 3.021 -1.378 3.145
H26 2.853 -1.408 0.194
H27 2.771 -2.885 1.176
H28 -1.063 3.255 -4.061

Bonds of each atom but hydrogen, with their lengths:
C1: C2 1.330, H14 1.079, H15 1.081
C2: C1 1.330, C3 1.513, H16 1.081
C3: C2 1.513, N4 1.434, C11 1.516, H17 1.101
N4: C3 1.434, C5 1.389, H18 1.008
C5: N4 1.389, C6 1.340, H19 1.082
C6: C5 1.340, C7 1.490, H20 1.086
C7: C6 1.490, C8 1.557, C10 1.555, H21 1.090
C8: C7 1.557, C9 1.545, H22 1.088, H23 1.089
C9: C8 1.545, C10 1.545, H24 1.089, H25 1.086
C10: C7 1.555, C9 1.545, H26 1.088, H27 1.089
C11: C3 1.516, O12 1.203, O13 1.342
O12: C11 1.203
O13: C11 1.342, H28 0.966

Double bonds: C1=C2, C5=C6, C11=O12

C3 [C@@H]: H17, N4, C11 clockwise seen from C2
C5=C6 E: N4 and C7 on opposite sides

**O=C1OC[C@@H](C2CC2)[C@@H]1B(O)O**

atom x y z
O1 0.685 -0.567 -3.259
C2 0.780 -0.266 -2.096
O3 1.925 0.214 -1.575
C4 1.741 0.539 -0.184
C5 0.518 -0.258 0.273
C6 -0.257 0.329 1.424
C7 -0.599 1.790 1.478
C8 0.396 1.210 2.450
C9 -0.279 -0.369 -1.028
B10 -1.235 -1.618 -1.229
O11 -1.882 -2.101 -0.133
O12 -1.421 -2.185 -2.442
H13 2.657 0.269 0.333
H14 1.589 1.616 -0.111
H15 0.857 -1.255 0.564
H16 -1.025 -0.336 1.794
H17 -1.575 2.062 1.852
H18 -0.218 2.441 0.705
H19 0.099 1.100 3.481
H20 1.434 1.473 2.307
H21 -0.899 0.532 -1.140
H22 -2.442 -2.849 -0.357
H23 -0.848 -1.767 -3.103

Bonds of each atom but hydrogen, with their lengths:
O1: C2 1.205
C2: O1 1.205, O3 1.346, C9 1.508
O3: C2 1.346, C4 1.440
C4: O3 1.440, C5 1.530, H13 1.086, H14 1.090
C5: C4 1.530, C6 1.507, C9 1.530, H15 1.093
C6: C5 1.507, C7 1.501, C8 1.502, H16 1.081
C7: C6 1.501, C8 1.507, H17 1.080, H18 1.080
C8: C6 1.502, C7 1.507, H19 1.079, H20 1.080
C9: C2 1.508, C5 1.530, B10 1.586, H21 1.099
B10: C9 1.586, O11 1.361, O12 1.352
O11: B10 1.361, H22 0.961
O12: B10 1.352, H23 0.970

Double bond: O1=C2

C5 [C@@H]: H15, C6, C9 clockwise seen from C4

**OCC=C=Cc1ccco1**

atom x y z
O1 0.767 -2.628 3.310
C2 0.938 -2.130 1.993
C3 -0.364 -1.669 1.398
C4 -0.562 -0.447 0.978
C5 -0.719 0.781 0.539
C6 -0.442 1.196 -0.823
C7 -0.051 0.545 -1.955
C8 0.049 1.541 -2.973
C9 -0.287 2.716 -2.388
O10 -0.590 2.527 -1.077
H11 0.398 -1.921 3.845
H12 1.664 -1.315 1.964
H13 1.336 -2.964 1.419
H14 -1.166 -2.398 1.347
H15 -1.080 1.550 1.211
H16 0.134 -0.511 -2.042
H17 0.331 1.401 -4.002
H18 -0.357 3.727 -2.745

Bonds of each atom but hydrogen, with their lengths:
O1: C2 1.418, H11 0.960
C2: O1 1.418, C3 1.504, H12 1.092, H13 1.088
C3: C2 1.504, C4 1.307, H14 1.085
C4: C3 1.307, C5 1.314
C5: C4 1.314, C6 1.451, H15 1.083
C6: C5 1.451, C7 1.363, O10 1.363
C7: C6 1.363, C8 1.428, H16 1.076
C8: C7 1.428, C9 1.355, H17 1.076
C9: C8 1.355, O10 1.359, H18 1.074
O10: C6 1.363, C9 1.359

Double bonds: C3=C4, C4=C5
Aromatic bonds: C6:C7, C6:O10, C7:C8, C8:C9, C9:O10